Electron affinities of radicals, calculated (gas phase, 298.15 K, machine-learned potential, ±0.02 eV)

| radical | anion | electron affinity (eV) |
| --- | --- | --- |
| [O]Cc1ccc(Cl)o1 | [O-]Cc1ccc(Cl)o1 | 2.350 |
| [O]Nc1nnoc1Br | [O-]Nc1nnoc1Br | 1.477 |
| O[N]c1nnoc1Br | O[N-]c1nnoc1Br | 1.811 |
| COC(=O)[CH]N=CCF | COC(=O)[CH-]N=CCF | 2.002 |
| [NH]C(=O)NC1CCC1 | [NH-]C(=O)NC1CCC1 | 2.566 |
| NC(=O)[N]C1CCC1 | NC(=O)[N-]C1CCC1 | 2.461 |
| N[C](Cl)C(=O)NCF | N[C-](Cl)C(=O)NCF | 1.535 |
| NC(Cl)C(=O)[N]CF | NC(Cl)C(=O)[N-]CF | 3.537 |
| C1CCC2NC[N]C2C1 | C1CCC2NC[N-]C2C1 | 0.986 |